Electron affinities of radicals, calculated (isolated molecules, 298.15 K, ±0.5 kcal/mol):

radical: anion | electron affinity (kcal/mol)
[CH2]C(=O)C(C)(C)CC: [CH2-]C(=O)C(C)(C)CC | 44.2
CCC(C)(C)[CH]C#N: CCC(C)(C)[CH-]C#N | 34.2
CCC(C)(C)[CH]C(=O)O: CCC(C)(C)[CH-]C(=O)O | 41.8
CCC(C)(C)CC([O])=O: CCC(C)(C)CC(=O)[O-] | 78.6
CCC(C)(C)[CH]C(C)=O: CCC(C)(C)[CH-]C(C)=O | 42.8
[CH2]C(=O)CC(C)(C)CC: [CH2-]C(=O)CC(C)(C)CC | 45.1
CCC(C)(C)CC[O]: CCC(C)(C)CC[O-] | 44.8
CCC(C)(C)C[O]: CCC(C)(C)C[O-] | 44.7